Electron affinities of radicals, computed (isolated molecules, 298.15 K, ±0.03 eV)

| radical | anion | electron affinity (eV) |
| --- | --- | --- |
| [C]#CC=C=O | [C-]#CC=C=O | 2.804 |
| [CH2]C(=O)NC1CC(C(C)C)CCC1=O | [CH2-]C(=O)NC1CC(C(C)C)CCC1=O | 1.678 |
| CC(=O)[N]C1CC(C(C)C)CCC1=O | CC(=O)[N-]C1CC(C(C)C)CCC1=O | 2.979 |
| CC(=O)N[C]1CC(C(C)C)CCC1=O | CC(=O)N[C-]1CC(C(C)C)CCC1=O | 1.703 |
| CC(=O)NC1CC(C(C)C)C[CH]C1=O | CC(=O)NC1CC(C(C)C)C[CH-]C1=O | 2.147 |
| COC(=O)C1=NC=C(OC2(OC(=O)c3nsc4c3CC4)CCC2)[N]1 | COC(=O)c1ncc(OC2(OC(=O)c3nsc4c3CC4)CCC2)[n-]1 | 3.283 |
| N#C[CH]C1C(=O)OCC1c1cccs1 | N#C[CH-]C1C(=O)OCC1c1cccs1 | 2.096 |
| N#CC[C]1C(=O)OCC1c1cccs1 | N#CC[C-]1C(=O)OCC1c1cccs1 | 2.559 |
| [CH2]C(=O)CC(C)CC(C)C | [CH2-]C(=O)CC(C)CC(C)C | 1.982 |
| CC(=O)[CH]C(C)CC(C)C | CC(=O)[CH-]C(C)CC(C)C | 1.887 |
| [O]C(=O)C1COOO1 | O=C([O-])C1COOO1 | 4.080 |
| [O]C(=O)c1cc([N+](=O)[O-])on1 | O=C([O-])c1cc([N+](=O)[O-])on1 | 4.498 |